**Geometry, computed (isolated molecules, Å, at the energy minimum)**

38
C13H17N5O2S
H -0.0005 -1.1400 1.6249
C 0.8025 -0.3878 -0.2455
C 0.1508 -1.4901 0.5990
S 0.4203 -4.0372 1.6578
C -1.2079 -1.8664 0.0168
H -2.1090 2.0605 -3.1751
H -1.4519 5.5810 0.1320
C 1.0965 -2.6939 0.6496
C 3.0552 -1.3171 0.4598
C -0.8062 3.6208 -0.4795
H -3.1439 5.7480 -1.6750
C -1.9619 2.8228 -2.4204
H 1.2430 -3.0682 -0.3713
H -1.7660 -4.8564 1.4048
H -2.8277 -2.9714 0.5587
C 2.2236 -0.0546 0.2437
H 2.6977 0.6166 -0.4691
C -1.0120 2.6144 -1.4194
H 0.9318 -0.7476 -1.2703
H -0.4695 1.2238 0.6126
N 2.1390 0.7685 1.5038
H -1.0553 -2.2310 -1.0136
N -0.2688 1.4145 -1.4397
H -1.8432 -0.9826 -0.0450
N 2.4012 -2.3800 1.1991
N -1.8704 -2.8466 0.8603
N -2.7200 3.9134 -2.5017
C -2.5254 4.8652 -1.5829
H 3.9889 -1.0639 0.9588
H -0.0393 3.5140 0.2765
H -1.0301 -4.5070 -0.1732
C -1.5820 4.7685 -0.5678
C -1.1897 -4.1239 0.8437
H 2.2900 -2.0905 2.1637
O 2.1972 0.1990 2.5837
O 1.9861 1.9737 1.3607
H 3.3068 -1.6918 -0.5356
C -0.0501 0.8433 -0.3250

Structure: O=[N+]([O-])[C@H]1CN[C@H]2SCNC[C@@H]2[C@H]1/C=N/c1cccnc1

16
C5H6ClN3S
Cl -0.3640 -1.3219 -2.4652
H 1.1176 -1.3615 3.4674
N 0.9096 -1.0190 2.5475
H -1.4358 1.3038 -1.8194
N -0.3033 -0.6103 2.2154
H -0.1453 1.9487 -0.8019
H 0.7117 0.7275 -2.7773
C -0.1634 -0.2295 0.9462
H -1.8870 -0.5014 -0.2608
C -0.6435 1.0321 -1.1227
C 0.3901 0.2050 -1.8811
C -1.2458 0.3117 0.0810
C 1.1734 -0.4433 0.5764
N 1.8446 -0.9480 1.6100
S 1.9105 -0.0947 -0.9638
H -1.8694 1.0008 0.6483

Structure: Cl[C@H]1CCc2n[nH]nc2S1

30
C12H16OSi
H 0.8958 -0.3608 1.0426
O 0.1308 -1.6714 4.3103
C -0.7642 -1.9468 -2.0505
C 0.0575 -1.8781 3.1161
H 1.6958 3.5050 -0.0427
H -1.1893 0.0518 -2.6803
H 2.2988 2.1723 -1.0312
C 0.3609 -2.1879 0.0745
H -0.6583 -1.3189 2.4941
H -0.2129 -3.8311 -1.1863
C 0.9330 -3.0667 1.1035
C 0.3941 -0.7957 0.1857
H -1.2090 -2.3937 -2.9285
H -0.1337 2.4786 -2.9675
C -0.1625 0.0419 -0.7879
H 1.4665 -3.9347 0.7316
H 2.0277 1.9414 0.6953
C 1.6392 2.4270 -0.2011
H -1.7758 2.4643 -2.3173
C 0.8608 -2.9033 2.4368
H -2.2397 2.0474 0.7189
C -0.2039 -2.7548 -1.0730
C -0.7424 2.7380 -2.1002
C -0.7502 -0.5616 -1.9042
H -0.8710 1.8412 1.8096
H -1.1913 3.4182 1.0906
H 1.3747 -3.5918 3.0948
Si -0.1184 1.9039 -0.5519
C -1.2059 2.3437 0.9006
H -0.7074 3.8222 -1.9825

Structure: C[Si](C)(C)c1cccc(/C=C\C=O)c1